Vibrations of CN[C@H]1CO[C@H]([C@@H](N)c2cccc3ncncc23)SC1, C14H18N4OS (computed, gas phase, harmonic)

Harmonic vibrations (cm^-1): 28, 38, 44, 70, 80, 122, 148, 164, 179, 194, 222, 233, 262, 271, 286, 335, 356, 376, 397, 409, 428, 451, 461, 470, 486, 520, 547, 580, 597, 658, 690, 759, 776, 778, 787, 797, 828, 850, 866, 890, 913, 924, 938, 948, 999, 1000, 1003, 1008, 1015, 1043, 1081, 1088, 1099, 1114, 1131, 1138, 1141, 1176, 1178, 1202, 1216, 1227, 1231, 1253, 1269, 1273, 1286, 1293, 1337, 1340, 1346, 1377, 1385, 1398, 1412, 1416, 1424, 1444, 1464, 1474, 1493, 1496, 1504, 1510, 1520, 1528, 1613, 1625, 1643, 1659, 2969, 2983, 3000, 3010, 3032, 3040, 3090, 3099, 3120, 3133, 3178, 3188, 3189, 3206, 3214, 3502, 3525, 3592
Zero-point energy: 826 kJ/mol
Entropy at 298.15 K (vibrations below 60 cm^-1 counted as 60): 567.8 J/(mol K)
Rotational constants (GHz): 0.656, 0.173, 0.157